Geometry and vibrations (calculated, isolated molecules, Å, at the energy minimum):

**O=C1NC(=O)[C@H](C(F)(F)F)[C@@H]1c1ccccc1, C11H8F3NO2**

25
O=C1NC(=O)[C@H](C(F)(F)F)[C@@H]1c1ccccc1
C -0.222 -0.668 0.536
C 1.286 2.730 -0.198
H -0.132 3.892 0.826
H 2.418 0.900 -0.306
C 0.931 0.863 -1.794
C 0.486 0.645 0.745
H 0.396 -3.990 0.859
C -2.128 -1.974 -0.156
C -1.524 -0.739 0.047
H 1.142 0.529 1.612
C 0.457 -1.848 0.833
H 1.466 -1.802 1.226
C 1.379 1.212 -0.386
H -1.914 -4.106 -0.029
F 1.047 -0.441 -2.038
N 0.191 2.963 0.607
F 1.665 1.503 -2.701
O 2.011 3.568 -0.662
O -1.402 1.814 1.796
C -0.144 -3.083 0.627
F -0.348 1.207 -1.996
C -0.407 1.824 1.125
H -2.073 0.166 -0.168
H -3.140 -2.017 -0.533
C -1.440 -3.148 0.129

Harmonic vibrations (cm^-1): 33, 50, 66, 79, 132, 143, 164, 196, 258, 279, 312, 344, 410, 436, 464, 524, 535, 548, 572, 625, 633, 644, 650, 693, 708, 736, 760, 791, 810, 856, 903, 918, 934, 967, 988, 1009, 1021, 1051, 1059, 1108, 1164, 1175, 1191, 1207, 1214, 1222, 1245, 1270, 1298, 1317, 1342, 1361, 1377, 1380, 1385, 1490, 1537, 1635, 1656, 1813, 1854, 3036, 3123, 3166, 3187, 3197, 3207, 3214, 3624
Zero-point energy: 4.854 eV
Entropy at 298.15 K (vibrations below 60 cm^-1 counted as 60): 491.6 J/(mol K)
Rotational constants (GHz): 0.801, 0.401, 0.322

**O=C1NC(=O)[C@H](C(F)(F)F)[C@@H]1c1ccncc1, C10H7F3N2O2**

24
O=C1NC(=O)[C@H](C(F)(F)F)[C@@H]1c1ccncc1
H -2.153 1.632 0.300
C 1.558 0.174 1.337
O 0.535 -2.843 2.722
F -0.775 -3.315 0.150
C -0.478 -2.048 -0.123
C -0.411 -1.217 1.147
H 2.597 -1.223 2.524
N -0.862 2.254 -2.742
C 0.082 0.236 0.950
C -1.705 2.235 -1.708
C -1.427 1.605 -0.502
H 0.982 1.656 -3.421
F 0.696 -2.037 -0.769
N 1.736 -1.000 2.051
F -1.408 -1.590 -0.959
H 1.640 0.486 -1.353
C 0.674 0.963 -1.415
C -0.214 0.942 -0.346
C 0.304 1.626 -2.579
H -1.393 -1.277 1.610
H -2.645 2.753 -1.848
C 0.635 -1.831 2.085
O 2.409 0.997 1.135
H -0.376 0.821 1.752

Harmonic vibrations (cm^-1): 33, 49, 66, 77, 132, 143, 164, 196, 256, 279, 312, 344, 383, 436, 468, 534, 536, 553, 572, 628, 643, 652, 677, 696, 738, 757, 776, 802, 840, 880, 912, 919, 970, 981, 1004, 1011, 1059, 1096, 1114, 1166, 1192, 1214, 1216, 1246, 1248, 1268, 1272, 1297, 1332, 1362, 1380, 1381, 1386, 1448, 1535, 1612, 1649, 1815, 1856, 3041, 3125, 3172, 3180, 3189, 3217, 3622
Zero-point energy: 4.532 eV
Entropy at 298.15 K (vibrations below 60 cm^-1 counted as 60): 490.6 J/(mol K)
Rotational constants (GHz): 0.810, 0.400, 0.321